Vibrations, computed (isolated molecules, harmonic):

**COc1cccc2c1c(O)c(B(O)OC(C)(C)C)c1cccnc12, C18H20BNO4**

Frequencies (harmonic, cm-1): 9, 28, 43, 65, 75, 83, 100, 109, 137, 174, 205, 214, 217, 238, 260, 280, 285, 294, 304, 324, 332, 338, 356, 364, 420, 430, 449, 450, 464, 468, 471, 509, 546, 569, 590, 606, 624, 638, 651, 669, 690, 713, 737, 746, 771, 772, 782, 821, 835, 841, 888, 902, 920, 934, 936, 966, 968, 970, 1001, 1014, 1058, 1060, 1062, 1077, 1093, 1121, 1126, 1158, 1160, 1184, 1198, 1219, 1231, 1240, 1257, 1279, 1284, 1288, 1312, 1334, 1350, 1365, 1389, 1397, 1402, 1405, 1424, 1436, 1458, 1467, 1477, 1485, 1495, 1495, 1496, 1505, 1506, 1510, 1518, 1525, 1531, 1559, 1616, 1641, 1648, 1659, 3036, 3039, 3040, 3045, 3112, 3114, 3116, 3119, 3125, 3151, 3154, 3163, 3165, 3194, 3198, 3230, 3235, 3262, 3606, 3743
Zero-point energy: 939 kJ/mol
Entropy at 298.15 K (vibrations below 60 cm^-1 counted as 60): 634.9 J/(mol K)
Rotational constants (GHz): 0.375, 0.165, 0.118

**COCCCCCC(F)(F)F, C7H13F3O**

Frequencies (harmonic, cm-1): 26, 48, 66, 97, 108, 113, 150, 207, 244, 273, 292, 366, 374, 429, 543, 544, 580, 664, 742, 779, 851, 873, 919, 970, 1042, 1068, 1075, 1086, 1117, 1162, 1178, 1182, 1195, 1229, 1248, 1266, 1286, 1302, 1318, 1340, 1353, 1368, 1415, 1428, 1433, 1481, 1482, 1487, 1500, 1501, 1512, 1519, 1529, 2968, 2994, 3006, 3020, 3036, 3044, 3049, 3067, 3070, 3082, 3097, 3123, 3140
Zero-point energy: 527 kJ/mol
Entropy at 298.15 K (vibrations below 60 cm^-1 counted as 60): 470.6 J/(mol K)
Rotational constants (GHz): 3.143, 0.299, 0.292

**FC/C(=C/c1cccs1)C1CC1, C10H11FS**

Frequencies (harmonic, cm-1): 35, 67, 81, 122, 144, 191, 218, 292, 317, 336, 381, 505, 545, 588, 605, 651, 710, 738, 761, 805, 823, 838, 858, 872, 878, 914, 922, 958, 1018, 1027, 1054, 1069, 1090, 1093, 1096, 1148, 1156, 1209, 1226, 1256, 1270, 1288, 1356, 1393, 1408, 1447, 1472, 1473, 1513, 1515, 1563, 1679, 3061, 3122, 3147, 3151, 3156, 3163, 3217, 3233, 3240, 3252, 3255
Zero-point energy: 484 kJ/mol
Entropy at 298.15 K (vibrations below 60 cm^-1 counted as 60): 444.3 J/(mol K)
Rotational constants (GHz): 1.710, 0.442, 0.373

**CC(C)[C@@H]1CSC[C@](C=O)(NS(=O)(=O)c2nocc2N)C1, C12H19N3O4S2**

Frequencies (harmonic, cm-1): 24, 30, 38, 50, 63, 88, 102, 128, 162, 176, 181, 202, 218, 227, 249, 254, 269, 283, 296, 304, 322, 342, 353, 362, 385, 396, 404, 450, 460, 473, 500, 527, 548, 595, 606, 631, 648, 687, 706, 743, 754, 777, 782, 813, 843, 854, 880, 913, 926, 932, 948, 962, 977, 991, 1003, 1025, 1084, 1101, 1118, 1122, 1131, 1137, 1158, 1174, 1180, 1198, 1217, 1221, 1252, 1272, 1280, 1310, 1312, 1326, 1352, 1368, 1378, 1386, 1406, 1408, 1423, 1425, 1444, 1454, 1465, 1475, 1475, 1492, 1495, 1509, 1511, 1529, 1647, 1681, 1763, 3003, 3015, 3027, 3032, 3032, 3036, 3043, 3063, 3099, 3101, 3106, 3118, 3124, 3124, 3131, 3281, 3496, 3538, 3651
Zero-point energy: 841 kJ/mol
Entropy at 298.15 K (vibrations below 60 cm^-1 counted as 60): 629.3 J/(mol K)
Rotational constants (GHz): 0.371, 0.216, 0.170

**CN(C)[C@@]12C[C@@H](CO)[C@@H](NC=O)C[C@@H]1C[C@@](N)(O)CO2, C13H25N3O4**

Frequencies (harmonic, cm-1): 9, 57, 75, 89, 120, 141, 151, 167, 194, 196, 206, 219, 223, 249, 270, 283, 303, 316, 320, 352, 369, 380, 397, 424, 436, 440, 466, 482, 501, 511, 520, 554, 572, 638, 641, 656, 685, 716, 785, 814, 823, 835, 858, 874, 905, 940, 940, 951, 973, 1010, 1018, 1024, 1034, 1054, 1064, 1066, 1080, 1094, 1101, 1110, 1111, 1115, 1142, 1155, 1176, 1194, 1202, 1222, 1229, 1240, 1260, 1275, 1283, 1293, 1307, 1312, 1319, 1324, 1346, 1351, 1373, 1380, 1398, 1402, 1407, 1415, 1418, 1420, 1441, 1445, 1469, 1484, 1497, 1497, 1506, 1509, 1513, 1519, 1524, 1527, 1531, 1542, 1671, 1753, 2991, 2992, 3006, 3017, 3028, 3043, 3046, 3053, 3075, 3080, 3084, 3090, 3100, 3103, 3105, 3105, 3107, 3116, 3141, 3163, 3472, 3502, 3585, 3610, 3788
Zero-point energy: 1044 kJ/mol
Entropy at 298.15 K (vibrations below 60 cm^-1 counted as 60): 585.5 J/(mol K)
Rotational constants (GHz): 0.470, 0.286, 0.211

**CN(C)[C@@]12C[C@@H](CO)[C@@H](NC=O)C[C@H]1C[C@@](N)(O)CO2, C13H25N3O4**

Frequencies (harmonic, cm-1): 21, 57, 70, 108, 126, 150, 158, 171, 181, 205, 210, 222, 244, 261, 269, 279, 297, 316, 330, 332, 366, 369, 399, 403, 421, 428, 447, 473, 506, 524, 533, 564, 576, 603, 610, 659, 665, 730, 782, 807, 811, 820, 842, 857, 905, 937, 944, 980, 996, 1001, 1030, 1031, 1038, 1046, 1068, 1076, 1078, 1096, 1113, 1118, 1125, 1131, 1138, 1159, 1177, 1181, 1196, 1215, 1230, 1239, 1254, 1265, 1282, 1290, 1299, 1315, 1318, 1340, 1348, 1354, 1371, 1383, 1396, 1402, 1404, 1409, 1418, 1418, 1427, 1451, 1477, 1489, 1494, 1496, 1499, 1507, 1512, 1516, 1522, 1529, 1538, 1540, 1656, 1754, 2991, 2994, 3001, 3007, 3013, 3024, 3043, 3047, 3057, 3064, 3067, 3081, 3087, 3092, 3101, 3110, 3119, 3133, 3163, 3170, 3493, 3505, 3597, 3609, 3808
Zero-point energy: 1044 kJ/mol
Entropy at 298.15 K (vibrations below 60 cm^-1 counted as 60): 583.8 J/(mol K)
Rotational constants (GHz): 0.569, 0.244, 0.205